**Acidities of C=Cc1ccccc1CN, calculated (gas phase, 298.15 K, from a machine-learned potential, ±0.5 kcal/mol)**

ion formed: atom; deprotonation enthalpy (kcal/mol)
- C=Cc1ccccc1C[NH-]: N; 387.7